Bond dissociation enthalpy by substituent (computed, gas phase, 298.15 K, ±2 kJ/mol):

substituent: molecule, product, bond dissociation enthalpy (kJ/mol)
2-thienyl: CC#CCC(=O)SCc1cccs1, CC#CCC(=O)S[CH]c1cccs1 + [H], 344
4-chlorophenyl: CC#CCC(=O)SCc1ccc(Cl)cc1, CC#CCC(=O)S[CH]c1ccc(Cl)cc1 + [H], 356
amino: CC#CCC(=O)SCN, CC#CCC(=O)S[CH]N + [H], 383
H: CC#CCC(=O)SC, [CH2]SC(=O)CC#CC + [H], 394
hydroxymethyl: CC#CCC(=O)SCCO, CC#CCC(=O)S[CH]CO + [H], 399
difluoromethyl: CC#CCC(=O)SCC(F)F, CC#CCC(=O)S[CH]C(F)F + [H], 400
2-oxopropyl: CC#CCC(=O)SCCC(C)=O, CC#CCC(=O)S[CH]CC(C)=O + [H], 404

acetyl: CC(=O)COS(=O)(=O)c1ccccc1, CC(=O)C[O] + O=[S](=O)c1ccccc1, 331
formyl: O=CCOS(=O)(=O)c1ccccc1, [O]CC=O + O=[S](=O)c1ccccc1, 333
aminomethyl: NCCOS(=O)(=O)c1ccccc1, NCC[O] + O=[S](=O)c1ccccc1, 338
methyl: CCOS(=O)(=O)c1ccccc1, CC[O] + O=[S](=O)c1ccccc1, 338
allyl: C=CCCOS(=O)(=O)c1ccccc1, C=CCC[O] + O=[S](=O)c1ccccc1, 339
carboxymethyl: O=C(O)CCOS(=O)(=O)c1ccccc1, [O]CCC(=O)O + O=[S](=O)c1ccccc1, 339
4-fluorophenyl: O=S(=O)(OCc1ccc(F)cc1)c1ccccc1, O=[S](=O)c1ccccc1 + [O]Cc1ccc(F)cc1, 344
4-methylphenyl: Cc1ccc(COS(=O)(=O)c2ccccc2)cc1, Cc1ccc(C[O])cc1 + O=[S](=O)c1ccccc1, 345

cyano: N#CCNC(=O)C(N)CN, [CH2]C#N + [NH]C(=O)C(N)CN, 375
methylthio: CSCNC(=O)C(N)CN, [CH2]SC + [NH]C(=O)C(N)CN, 385
acetyl: CC(=O)CNC(=O)C(N)CN, [CH2]C(C)=O + [NH]C(=O)C(N)CN, 397
dimethylphosphino: CP(C)CNC(=O)C(N)CN, [CH2]P(C)C + [NH]C(=O)C(N)CN, 398
ethyl: CCCNC(=O)C(N)CN, [CH2]CC + [NH]C(=O)C(N)CN, 420
tert-butyl: CC(C)(C)CNC(=O)C(N)CN, [CH2]C(C)(C)C + [NH]C(=O)C(N)CN, 424
trifluoromethyl: NCC(N)C(=O)NCC(F)(F)F, [NH]C(=O)C(N)CN + [CH2]C(F)(F)F, 424
fluoro: NCC(N)C(=O)NCF, [NH]C(=O)C(N)CN + [CH2]F, 435